**Vibrations of CS/C(C[S@@](C)=O)=N/O, C4H9NO2S2 (calculated, gas phase, harmonic)**

Vibrational wavenumbers, cm⁻¹: 38, 70, 77, 151, 182, 197, 223, 243, 276, 286, 344, 366, 384, 423, 484, 528, 684, 732, 772, 774, 876, 940, 954, 982, 984, 1007, 1115, 1118, 1206, 1248, 1335, 1356, 1384, 1448, 1458, 1465, 1473, 1482, 1646, 3049, 3062, 3076, 3151, 3158, 3162, 3162, 3163, 3842
Zero-point energy: 85.1 kcal/mol
Entropy at 298.15 K (vibrations below 60 cm^-1 counted as 60): 441.9 J/(mol K)
Rotational constants (GHz): 1.814, 0.764, 0.616